**Computed acidities (gas phase, 298.15 K, ±0.5 kcal/mol)**

CSc1c[nH]c2cc(C(=O)O)ccc12:

ion formed,atom,deprotonation enthalpy (kcal/mol)
CSc1c[n-]c2cc(C(=O)O)ccc12,N,334.8
CSc1c[nH]c2cc(C(=O)[O-])ccc12,O,340.0

NCC1OC1Cc1ccccc1:

ion formed,atom,deprotonation enthalpy (kcal/mol)
[NH-]CC1OC1Cc1ccccc1,N,384.5

NC(=O)CC(=O)OCF:

ion formed,atom,deprotonation enthalpy (kcal/mol)
NC(=O)[CH-]C(=O)OCF,C,336.7
[NH-]C(=O)CC(=O)OCF,N,351.5

COC1CCC(=O)CC1:

ion formed,atom,deprotonation enthalpy (kcal/mol)
COC1C[CH-]C(=O)CC1,C,366.1

COC(=N)CC#N:

ion formed,atom,deprotonation enthalpy (kcal/mol)
COC(=N)[CH-]C#N,C,349.8

NS(=O)(=O)CC1CC1:

ion formed,atom,deprotonation enthalpy (kcal/mol)
[NH-]S(=O)(=O)CC1CC1,N,345.8
NS(=O)(=O)[CH-]C1CC1,C,367.9

CC(=O)NN1CC(CN)CC1=O:

ion formed,atom,deprotonation enthalpy (kcal/mol)
CC(=O)[N-]N1CC(CN)CC1=O,N,340.0
CC(=O)NN1CC(CN)[CH-]C1=O,C,359.6
[CH2-]C(=O)NN1CC(CN)CC1=O,C,360.5
CC(=O)NN1CC(C[NH-])CC1=O,N,382.7

C#Cc1cnc(C(=O)OC)nc1:

ion formed,atom,deprotonation enthalpy (kcal/mol)
[C-]#Cc1cnc(C(=O)OC)nc1,C,356.8

CC(=O)NC1COC([N+](=O)[O-])C1:

ion formed,atom,deprotonation enthalpy (kcal/mol)
CC(=O)[N-]C1COC([N+](=O)[O-])C1,N,346.7
CC(=O)NC1CO[C-]([N+](=O)[O-])C1,C,354.9
[CH2-]C(=O)NC1COC([N+](=O)[O-])C1,C,367.9

NC(=O)C(CC1CO1)=NO:

ion formed,atom,deprotonation enthalpy (kcal/mol)
NC(=O)C(CC1CO1)=N[O-],O,339.9
[NH-]C(=O)C(CC1CO1)=NO,N,343.0